# Bond dissociation enthalpies (computed, gas phase, 298.15 K, machine-learned potential, ±2 kJ/mol)

## O=C(CCO)COc1ccccc1

bond  radicals formed                                  bond dissociation enthalpy (kJ/mol)
C-O   [CH2]C(=O)CCO + phenoxy radical ([O]c1ccccc1)    249.1
C-C   O=[C]CCO + [CH2]Oc1ccccc1                        340.8
C-C   [CH2]C(=O)COc1ccccc1 + [CH2]O                    346.1
C-H   O=C([CH]Oc1ccccc1)CCO + hydrogen atom ([H])      359.4
C-C   O=[C]COc1ccccc1 + [CH2]CO                        367.2
C-H   O=C([CH]CO)COc1ccccc1 + hydrogen atom ([H])      390.1
C-H   O=C(C[CH]O)COc1ccccc1 + hydrogen atom ([H])      398.5
C-O   [CH2]CC(=O)COc1ccccc1 + hydroxyl radical ([OH])  403.8
C-O   [O]CC(=O)CCO + phenyl radical ([c]1ccccc1)       424.9
O-H   [O]CCC(=O)COc1ccccc1 + hydrogen atom ([H])       449.6
C-H   O=C(CCO)COc1[c]cccc1 + hydrogen atom ([H])       471.5
C-H   O=C(CCO)COc1c[c]ccc1 + hydrogen atom ([H])       472.0
C-H   O=C(CCO)COc1cc[c]cc1 + hydrogen atom ([H])       476.4

## O=C(CCO)Cc1ccc([N+](=O)[O-])cc1

bond  radicals formed                                               bond dissociation enthalpy (kJ/mol)
C-C   O=[C]CCO + [CH2]c1ccc([N+](=O)[O-])cc1                        298.6
C-N   O=C(CCO)Cc1cc[c]cc1 + O=[N+][O-]                              306.9
C-C   [CH2]C(=O)Cc1ccc([N+](=O)[O-])cc1 + [CH2]O                    348.1
C-H   O=C([CH]c1ccc([N+](=O)[O-])cc1)CCO + hydrogen atom ([H])      351.5
C-C   O=[C]Cc1ccc([N+](=O)[O-])cc1 + [CH2]CO                        363.1
C-H   O=C([CH]CO)Cc1ccc([N+](=O)[O-])cc1 + hydrogen atom ([H])      392.8
C-H   O=C(C[CH]O)Cc1ccc([N+](=O)[O-])cc1 + hydrogen atom ([H])      398.4
C-O   [CH2]CC(=O)Cc1ccc([N+](=O)[O-])cc1 + hydroxyl radical ([OH])  401.9
C-C   [CH2]C(=O)CCO + O=[N+]([O-])c1cc[c]cc1                        406.4
O-H   [O]CCC(=O)Cc1ccc([N+](=O)[O-])cc1 + hydrogen atom ([H])       450.3
C-H   O=C(CCO)Cc1[c]cc([N+](=O)[O-])cc1 + hydrogen atom ([H])       474.8
C-H   O=C(CCO)Cc1c[c]c([N+](=O)[O-])cc1 + hydrogen atom ([H])       483.7

## O=C(CCO)Cc1ccco1

bond  radicals formed                                bond dissociation enthalpy (kJ/mol)
C-C   O=[C]CCO + [CH2]c1ccco1                        289.5
C-H   O=C([CH]c1ccco1)CCO + hydrogen atom ([H])      340.9
C-C   [CH2]C(=O)Cc1ccco1 + [CH2]O                    348.0
C-C   O=[C]Cc1ccco1 + [CH2]CO                        366.9
C-H   O=C([CH]CO)Cc1ccco1 + hydrogen atom ([H])      391.5
C-H   O=C(C[CH]O)Cc1ccco1 + hydrogen atom ([H])      396.7
C-O   [CH2]CC(=O)Cc1ccco1 + hydroxyl radical ([OH])  402.3
C-C   [CH2]C(=O)CCO + [c]1ccco1                      442.6
O-H   [O]CCC(=O)Cc1ccco1 + hydrogen atom ([H])       449.7
C-H   O=C(CCO)Cc1c[c]co1 + hydrogen atom ([H])       501.9
C-H   O=C(CCO)Cc1cc[c]o1 + hydrogen atom ([H])       501.9
C-H   O=C(CCO)Cc1[c]cco1 + hydrogen atom ([H])       502.0